# Calculated reaction energies (isolated molecules, 298.15 K, ±0.6 kcal/mol)

reaction: type | ΔH (kcal/mol) | ΔG (kcal/mol)
- CC(C)(C)CCCCCBr -> C=CCCCC(C)(C)C + hydrogen bromide, Br: loss of hydrogen bromide | 17.0 | 6.0
- CC(C)(C)CCCCCBr + methane, C -> ethane, CC + CC(C)CCCCCBr: exchange of groups with methane | 4.8 | 3.4
- CC(C)(C)CCCCCBr + hydrogen chloride, Cl -> CC(C)(C)CCCCCCl + hydrogen bromide, Br: exchange of bromine for chlorine | 2.2 | 2.0
- CC(C)(C)CCCCCBr + chlorine, ClCl -> CC(C)(C)CC(Cl)CCCBr + hydrogen chloride, Cl: chlorination of a saturated carbon | -31.3 | -29.6